Tautomers, calculated (isolated molecules, 298.15 K, machine-learned potential, ±0.4 kcal/mol)

| tautomer A | tautomer B | ΔH (A to B) (kcal/mol) | ΔG (A to B) (kcal/mol) |
| --- | --- | --- | --- |
| CP(C)C(O)CC=O | CP(C)C(O)C=CO | 7.4 | 7.7 |
| COCNCC(N)=O | COCNCC(=N)O | 12.0 | 12.7 |
| COCNCC(N)=O | COCNC=C(N)O | 24.8 | 25.3 |
| CSCNC(=O)OCF | CSCN=C(O)OCF | 20.5 | 20.6 |
| CNC(=O)OCCN | CN=C(O)OCCN | 19.2 | 19.4 |
| CC(CC1CC1)C(=O)O | CC(CC1CC1)=C(O)O | 25.9 | 25.6 |
| O=CC1CCC(F)C1 | OC=C1CCC(F)C1 | 7.8 | 7.9 |
| CC(C)C1CNC1=O | CC(C)C1CN=C1O | 15.9 | 16.3 |
| CC(C)C1CNC1=O | CC(C)C1=C(O)NC1 | 32.3 | 32.0 |
| NCC(=O)C=CC(=O)O | NC=C(O)C=CC(=O)O | -3.9 | -2.2 |
| NCC(=O)C=CC(=O)O | N=CC(O)=CCC(=O)O | -2.8 | -1.9 |
| NCC(=O)C=CC(=O)O | N=CC(O)=CC=C(O)O | 16.1 | 17.1 |
| NCC(=O)C=CC(=O)O | N=CC(=O)CC=C(O)O | 15.2 | 16.9 |
| O=CCOC(=O)CCO | OC=COC(O)=CCO | 35.6 | 34.6 |
| O=CCOC(=O)CCO | O=C(CCO)OC=CO | 9.9 | 8.9 |
| O=CCOC(=O)CCO | O=CCOC(O)=CCO | 26.8 | 25.7 |
| O=CC1CCN(F)CC1 | OC=C1CCN(F)CC1 | 7.6 | 7.5 |
| CC(=O)C1CC(O)CO1 | C=C(O)C1CC(O)CO1 | 11.3 | 12.3 |
| CC(=O)C1CC(O)CO1 | CC(O)=C1CC(O)CO1 | 7.7 | 7.6 |
| CN(C)c1cnc[nH]1 | CN(C)c1c[nH]cn1 | -3.1 | -3.0 |